# Computed enthalpies of isomers of C12H20N4O3 (gas phase, 298.15 K, machine-learned potential, ±1.2 kJ/mol)

| isomer | ΔH relative to the lowest isomer listed (kJ/mol) |
| --- | --- |
| CCN1COC[C@H]2CC[C@@H](Oc3nnno3)C[C@@H]2C1 | 0.0 |
| CCN1COC[C@H]2CC[C@H](Oc3nnno3)C[C@H]2C1 | 2.8 |
| CCN1COC[C@H]2CC[C@H](Oc3nnno3)C[C@@H]2C1 | 5.7 |
| CCN1COC[C@H]2CC[C@@H](Oc3nnno3)C[C@H]2C1 | 9.4 |